Bond dissociation enthalpies of CC(CS)CCN, calculated (isolated molecules, 298.15 K, ±1.8 kJ/mol):

bond: radicals formed | bond dissociation enthalpy (kJ/mol)
C-H: [CH2]C(CS)CCN + hydrogen atom, [H] | 426.9
N-H: CC(CS)CC[NH] + hydrogen atom, [H] | 419.1
C-H: CC([CH]CN)CS + hydrogen atom, [H] | 414.3
C-H: C[C](CS)CCN + hydrogen atom, [H] | 398.4
C-H: CC([CH]S)CCN + hydrogen atom, [H] | 395.2
C-H: CC(CS)C[CH]N + hydrogen atom, [H] | 382.3
C-C: methyl radical, [CH3] + NCC[CH]CS | 365.5
C-C: C[CH]CS + [CH2]CN | 363.2
S-H: CC(C[S])CCN + hydrogen atom, [H] | 361.2
C-N: [CH2]CC(C)CS + amino radical, [NH2] | 356.6
C-C: [CH2]C(C)CS + [CH2]N | 343.9
C-C: C[CH]CCN + [CH2]S | 342.2
C-S: [CH2]C(C)CCN + sulfanyl radical, [SH] | 315.6